Conformers, calculated (gas phase, atoms numbered as in the SMILES, hydrogens last, machine-learned potential, ±0.1 kcal/mol)

**N#Cc1cccc(NC(=O)CCl)c1**

| conformer | shape | energy above the lowest (kcal/mol) |
| --- | --- | --- |
| 1 | C6-C7-N8-C9 -4°; C7-N8-C9-O10 0°; N8-C9-C11-Cl12 -2° | 0.00 |
| 2 | C6-C7-N8-C9 177°; C7-N8-C9-O10 1°; N8-C9-C11-Cl12 -2° | 0.17 |
| 3 | C6-C7-N8-C9 49°; C7-N8-C9-O10 177°; N8-C9-C11-Cl12 -98° | 6.39 |
| 4 | C6-C7-N8-C9 -134°; C7-N8-C9-O10 174°; N8-C9-C11-Cl12 -96° | 6.55 |

**N#Cc1cccc(NC(=O)CO)c1**

| conformer | shape | energy above the lowest (kcal/mol) |
| --- | --- | --- |
| 1 | C6-C7-N8-C9 1°; C7-N8-C9-O10 0°; N8-C9-C11-O12 -1°; C9-C11-O12-H20 180°; hydrogen bond N8-H···O12 2.02 Å | 0.00 |
| 2 | C6-C7-N8-C9 -179°; C7-N8-C9-O10 0°; N8-C9-C11-O12 -1°; C9-C11-O12-H20 177°; hydrogen bond N8-H···O12 2.02 Å | 0.25 |
| 3 | C6-C7-N8-C9 -3°; C7-N8-C9-O10 1°; N8-C9-C11-O12 -7°; C9-C11-O12-H20 -102°; hydrogen bond N8-H···O12 2.09 Å | 0.26 |
| 4 | C6-C7-N8-C9 175°; C7-N8-C9-O10 1°; N8-C9-C11-O12 -8°; C9-C11-O12-H20 -98°; hydrogen bond N8-H···O12 2.10 Å | 0.52 |
| 5 | C6-C7-N8-C9 4°; C7-N8-C9-O10 0°; N8-C9-C11-O12 -178°; C9-C11-O12-H20 -2°; hydrogen bond O12-H···O10 2.00 Å | 0.72 |

**N#Cc1cccc(NC(=O)CS)c1**

| conformer | shape | energy above the lowest (kcal/mol) |
| --- | --- | --- |
| 1 | C6-C7-N8-C9 -1°; C7-N8-C9-O10 -1°; N8-C9-C11-S12 18°; C9-C11-S12-H20 71° | 0.00 |
| 2 | C6-C7-N8-C9 179°; C7-N8-C9-O10 0°; N8-C9-C11-S12 17°; C9-C11-S12-H20 72° | 0.22 |

**N#Cc1cccc(NC(=O)Cc2ccccc2)c1**

| conformer | shape | energy above the lowest (kcal/mol) |
| --- | --- | --- |
| 1 | C6-C7-N8-C9 0°; C7-N8-C9-O10 0°; N8-C9-C11-C12 -3°; C9-C11-C12-C13 -88° | 0.00 |
| 2 | C6-C7-N8-C9 175°; C7-N8-C9-O10 2°; N8-C9-C11-C12 -10°; C9-C11-C12-C13 -89° | 0.39 |

**NC(=O)CC(=O)Nc1cccc(Br)c1**

| conformer | shape | energy above the lowest (kcal/mol) |
| --- | --- | --- |
| 1 | H15-N1-C2-O3 177°; N1-C2-C4-C5 132°; C2-C4-C5-O6 -146°; C4-C5-N7-C8 179°; C5-N7-C8-C9 173°; hydrogen bond N7-H···O3 1.90 Å | 0.00 |
| 2 | H15-N1-C2-O3 1°; N1-C2-C4-C5 132°; C2-C4-C5-O6 -146°; C4-C5-N7-C8 178°; C5-N7-C8-C9 -5°; hydrogen bond N7-H···O3 1.90 Å | 0.00 |
| 3 | H15-N1-C2-O3 7°; N1-C2-C4-C5 45°; C2-C4-C5-O6 -58°; C4-C5-N7-C8 179°; C5-N7-C8-C9 0°; hydrogen bond N1-H···O6 2.06 Å | 1.33 |

**NC(=O)CC(=O)Nc1cccc(C(F)(F)F)c1**

| conformer | shape | energy above the lowest (kcal/mol) |
| --- | --- | --- |
| 1 | H18-N1-C2-O3 -178°; N1-C2-C4-C5 -132°; C2-C4-C5-O6 146°; C4-C5-N7-C8 -179°; C5-N7-C8-C9 7°; hydrogen bond N7-H···O3 1.90 Å | 0.00 |
| 2 | H18-N1-C2-O3 177°; N1-C2-C4-C5 130°; C2-C4-C5-O6 -144°; C4-C5-N7-C8 179°; C5-N7-C8-C9 -3°; hydrogen bond N7-H···O3 1.91 Å | 0.01 |
| 3 | H18-N1-C2-O3 1°; N1-C2-C4-C5 134°; C2-C4-C5-O6 -148°; C4-C5-N7-C8 -180°; C5-N7-C8-C9 -10°; hydrogen bond N7-H···O3 1.88 Å | 0.04 |
| 4 | H18-N1-C2-O3 177°; N1-C2-C4-C5 133°; C2-C4-C5-O6 -147°; C4-C5-N7-C8 179°; C5-N7-C8-C9 174°; hydrogen bond N7-H···O3 1.90 Å | 0.06 |
| 5 | H18-N1-C2-O3 1°; N1-C2-C4-C5 131°; C2-C4-C5-O6 -145°; C4-C5-N7-C8 180°; C5-N7-C8-C9 171°; hydrogen bond N7-H···O3 1.91 Å | 0.13 |